Reaction enthalpies from bond strengths, computed (gas phase, 298.15 K, bond dissociation enthalpies in kJ/mol, from a machine-learned potential, ±3 kJ/mol)

CC(=O)Nc1cccc(NC(C)=O)c1 + Cl → CC(=O)Nc1ccc(Cl)c(NC(C)=O)c1 + [H][H]
Broken: C-H in CC(=O)Nc1cccc(NC(C)=O)c1 476, Cl-H in Cl 431
Formed: C-Cl in CC(=O)Nc1ccc(Cl)c(NC(C)=O)c1 413, H-H in [H][H] 435
ΔH = 907 - 848 = 59 kJ/mol